Conformers of C[C@@H](c1nn[nH]c1CN)C1NCCCCCN1, calculated (gas phase, atoms numbered as in the SMILES, hydrogens last, ±0.4 kJ/mol)

conformer: shape | energy above the lowest (kJ/mol)
1: C1-C2-C3-N4 63°; N6-C7-C8-N9 31°; C7-C8-N9-H25 -170°; C1-C2-C10-N11 67° | 0.0
2: C1-C2-C3-N4 51°; N6-C7-C8-N9 35°; C7-C8-N9-H25 -171°; C1-C2-C10-N11 -175° | 1.7
3: C1-C2-C3-N4 30°; N6-C7-C8-N9 72°; C7-C8-N9-H25 -178°; C1-C2-C10-N11 -68° | 2.0
4: C1-C2-C3-N4 -142°; N6-C7-C8-N9 25°; C7-C8-N9-H25 -165°; C1-C2-C10-N11 59° | 5.5
5: C1-C2-C3-N4 -132°; N6-C7-C8-N9 87°; C7-C8-N9-H25 -58°; C1-C2-C10-N11 46° | 8.4